Calculated reaction thermochemistry (gas phase, 298.15 K, ±1.7 to 4 kJ/mol)

| reaction | type | heat of reaction (kJ/mol) |
| --- | --- | --- |
| OB(O)C(F)CC1CC1 + ClCl (chlorine) ⇌ OB(O)C(F)(Cl)CC1CC1 + Cl (hydrogen chloride) | chlorination of a saturated carbon | -132 |
| OB(O)C(F)CC1CC1 + [H][H] (hydrogen) ⇌ CC(C)CC(F)B(O)O | opening of the three-membered ring with hydrogen | -151 |
| OB(O)C(F)CC1CC1 + ClCl (chlorine) ⇌ OB(O)C(F)CC1(Cl)CC1 + Cl (hydrogen chloride) | chlorination of a saturated carbon | -123 |
| OB(O)C(F)CC1CC1 + C (methane) ⇌ CCC1CC1 (ethylcyclopropane) + OB(O)CF | exchange of groups with methane | 28 |
| CC(=O)Oc1cc2ccc(Br)cc2o1 + Cl (hydrogen chloride) ⇌ CC(=O)Oc1cc2ccc(Cl)cc2o1 + Br (hydrogen bromide) | exchange of bromine for chlorine | 5 |
| CC(=O)Oc1cc2ccc(Br)cc2o1 + C (methane) ⇌ CC (ethane) + O=COc1cc2ccc(Br)cc2o1 | exchange of groups with methane | 45 |
| CC(=O)Oc1cc2ccc(Br)cc2o1 + ClCl (chlorine) ⇌ CC(=O)Oc1cc2cc(Cl)c(Br)cc2o1 + Cl (hydrogen chloride) | chlorination of the aromatic ring | -111 |
| CC(=O)Oc1cc2ccc(Br)cc2o1 + O[N+](=O)[O-] (nitric acid) ⇌ CC(=O)Oc1cc2ccc(Br)c([N+](=O)[O-])c2o1 + O (water) | nitration of the aromatic ring with nitric acid | -84 |
| C=CC(=C)B(O)O + O (water) ⇌ C=CC(CO)B(O)O | addition of water to the C=C bond | -23 |
| C=CC(=C)B(O)O + C (methane) ⇌ C=CB(O)O + C=CC (propene) | exchange of groups with methane | 30 |
| C=CC(=C)B(O)O + C (methane) ⇌ C=C (ethylene) + C=C(C)B(O)O | exchange of groups with methane | 31 |
| C=CC(=C)B(O)O + Br (hydrogen bromide) ⇌ C=CC(C)(Br)B(O)O | addition of hydrogen bromide to the C=C bond | -62 |
| CSCC(=O)CSC + C (methane) ⇌ CSC (dimethyl sulfide) + CSCC(C)=O | exchange of groups with methane | 16 |
| CSCC(=O)CSC + C#N (hydrogen cyanide) ⇌ CSCC(O)(C#N)CSC | addition of hydrogen cyanide to the carbonyl group | -46 |
| CSCC(=O)CSC + ClCl (chlorine) ⇌ CSCC(=O)C(Cl)SC + Cl (hydrogen chloride) | chlorination of a saturated carbon | -105 |
| CSCC(=O)CSC + C (methane) ⇌ CCSC + CSCC=O | exchange of groups with methane | 44 |
| OC(O)(CC(F)F)c1ccco1 + ClCl (chlorine) ⇌ OC(O)(CC(F)F)c1cc(Cl)co1 + Cl (hydrogen chloride) | chlorination of the aromatic ring | -112 |
| OC(O)(CC(F)F)c1ccco1 + O[N+](=O)[O-] (nitric acid) ⇌ O=[N+]([O-])c1ccc(C(O)(O)CC(F)F)o1 + O (water) | nitration of the aromatic ring with nitric acid | -109 |
| OC(O)(CC(F)F)c1ccco1 + O[N+](=O)[O-] (nitric acid) ⇌ O=[N+]([O-])c1ccoc1C(O)(O)CC(F)F + O (water) | nitration of the aromatic ring with nitric acid | -109 |
| OC(O)(CC(F)F)c1ccco1 + ClCl (chlorine) ⇌ OC(O)(c1ccco1)C(Cl)C(F)F + Cl (hydrogen chloride) | chlorination of a saturated carbon | -106 |
| CNS(=O)(=O)CCN + ClCl (chlorine) ⇌ NCCS(=O)(=O)NCCl + Cl (hydrogen chloride) | chlorination of a saturated carbon | -136 |
| CNS(=O)(=O)CCN + C (methane) ⇌ CCN (ethylamine) + CNS(C)(=O)=O | exchange of groups with methane | 21 |
| CNS(=O)(=O)CCN + ClCl (chlorine) ⇌ CNS(=O)(=O)C(Cl)CN + Cl (hydrogen chloride) | chlorination of a saturated carbon | -112 |
| CNS(=O)(=O)CCN + C (methane) ⇌ CCS(=O)(=O)NC + CN (methylamine) | exchange of groups with methane | 24 |
| PCCCl + ClCl (chlorine) ⇌ PC(Cl)CCl + Cl (hydrogen chloride) | chlorination of a saturated carbon | -111 |
| PCCCl + C (methane) ⇌ CCCl (chloroethane) + CP (methylphosphine) | exchange of groups with methane | 10 |
| PCCCl + C (methane) ⇌ CCP + CCl (chloromethane) | exchange of groups with methane | 21 |
| PCCCl + ClCl (chlorine) ⇌ PCC(Cl)Cl + Cl (hydrogen chloride) | chlorination of a saturated carbon | -111 |
| CC(=O)C(O)C(=O)OCCN + ClCl (chlorine) ⇌ CC(=O)C(O)C(=O)OCC(N)Cl + Cl (hydrogen chloride) | chlorination of a saturated carbon | -144 |
| CC(=O)C(O)C(=O)OCCN + O (water) ⇌ CC(=O)C(O)C(=O)O + NCCO (ethanolamine) | hydrolysis of the C(=O)-O bond | 6 |
| CC(=O)C(O)C(=O)OCCN + C (methane) ⇌ CC(=O)CO + CC(=O)OCCN | exchange of groups with methane | 9 |
| CC(=O)C(O)C(=O)OCCN + C (methane) ⇌ CCOC(=O)C(O)C(C)=O + CN (methylamine) | exchange of groups with methane | 23 |
| N#Cc1cnccc1CO + O[N+](=O)[O-] (nitric acid) ⇌ N#Cc1c(CO)ccnc1[N+](=O)[O-] + O (water) | nitration of the aromatic ring with nitric acid | -92 |
| N#Cc1cnccc1CO + C (methane) ⇌ C#N (hydrogen cyanide) + Cc1cnccc1CO | exchange of groups with methane | 36 |
| N#Cc1cnccc1CO + ClCl (chlorine) ⇌ N#Cc1c(CO)ccnc1Cl + Cl (hydrogen chloride) | chlorination of the aromatic ring | -121 |
| N#Cc1cnccc1CO + O[N+](=O)[O-] (nitric acid) ⇌ N#Cc1cnc([N+](=O)[O-])cc1CO + O (water) | nitration of the aromatic ring with nitric acid | -111 |
| O=C=CCC=O + ClCl (chlorine) ⇌ O=C=CC(Cl)C=O + Cl (hydrogen chloride) | chlorination of a saturated carbon | -116 |
| O=C=CCC=O + NO (hydroxylamine) ⇌ O=C=CCC=NO + O (water) | oxime formation | -54 |
| O=C=CCC=O + [H][H] (hydrogen) ⇌ O=C=CCCO | hydrogenation of the C=O bond | -78 |
| O=C=CCC=O + CN (methylamine) ⇌ CN=CCC=C=O + O (water) | imine formation with methylamine | -22 |
| CC(=O)Oc1cc(CO)on1 + C (methane) ⇌ CC (ethane) + O=COc1cc(CO)on1 | exchange of groups with methane | 46 |
| CC(=O)Oc1cc(CO)on1 + ClCl (chlorine) ⇌ CC(=O)Oc1noc(CO)c1Cl + Cl (hydrogen chloride) | chlorination of the aromatic ring | -101 |
| CC(=O)Oc1cc(CO)on1 + ClCl (chlorine) ⇌ O=C(CCl)Oc1cc(CO)on1 + Cl (hydrogen chloride) | chlorination of a saturated carbon | -92 |
| CC(=O)Oc1cc(CO)on1 ⇌ CC(=O)Oc1cc(C=O)on1 + [H][H] (hydrogen) | loss of hydrogen from the alcohol | 78 |
| O=C1C=CC=CC1F + ClCl (chlorine) ⇌ O=C1C=CC=CC1(F)Cl + Cl (hydrogen chloride) | chlorination of a saturated carbon | -123 |
| O=C1C=CC=CC1F + CN (methylamine) ⇌ CN=C1C=CC=CC1F + O (water) | imine formation with methylamine | -17 |
| O=C1C=CC=CC1F + [H][H] (hydrogen) ⇌ O=C1CCC=CC1F | hydrogenation of the C=C bond | -103 |
| O=C1C=CC=CC1F + BrBr (bromine) ⇌ O=C1C=CC(Br)C(Br)C1F | addition of bromine to the C=C bond | -105 |